Geometry, calculated (gas phase, Å, at the energy minimum):

33
C12H9F3N6O3
C 1.1914 -0.3609 4.7306
N 0.8076 -0.5103 7.0686
O -1.6563 -0.1151 0.9904
C -0.4513 -0.2827 3.0315
C 2.1665 0.0500 -0.9572
C -0.5643 -0.1538 1.5191
N 1.5495 0.2396 -3.1592
H 2.9967 -0.0129 -0.2644
O -0.2192 -0.5994 7.9422
C -0.7377 0.3151 -3.8476
N 0.6323 -0.0948 0.8720
C 0.8431 0.0186 -0.4977
H 2.2376 -0.3560 5.0192
H -1.9345 -0.5048 5.3017
H -1.0180 0.5508 3.4529
F -0.2319 1.7593 -7.5213
C -0.1500 0.1039 -1.4533
N -1.4256 -0.6050 7.2946
N 2.4987 0.1560 -2.2340
C -1.1434 -0.5184 6.0276
H -1.7821 0.2955 -3.5686
C -0.9596 0.6561 -7.3551
C -0.3974 0.4297 -5.1283
H -1.1936 0.0869 -1.1872
C 0.2654 0.2153 -2.7848
H -0.9663 -1.2085 3.2988
F -2.0193 0.7248 -8.1332
H 1.4379 -0.1382 1.4819
C 0.2730 -0.4573 5.8712
O -1.3900 0.5190 -6.0824
N 0.9236 -0.2862 3.4896
H 0.6246 0.4562 -5.4744
F -0.2073 -0.3724 -7.7431
SMILES: O=C(C/N=C\c1cnon1)Nc1cnnc(/C=C/OC(F)(F)F)c1

33
C12H9F3N6O3
C 1.3579 -1.8518 0.0847
C 2.2147 -3.3994 -1.4889
F -3.3191 3.2089 3.8626
H -1.0604 1.6457 0.6427
C -2.6334 3.9729 1.3137
C 0.4832 -0.6093 0.1334
O 0.1822 -0.1120 1.1979
F -1.5971 4.4840 3.8018
C -2.6365 3.8767 -0.0147
N 3.9264 -6.0824 0.2659
N -2.2047 3.1265 -2.1813
C -0.9498 1.2791 -2.7011
H 2.3051 -1.6023 0.5674
H 0.4420 -0.6849 -1.8709
H 0.8888 -2.6092 0.7154
H -0.5564 0.6597 -3.4984
O -1.9500 3.0777 2.1140
N 1.5686 -2.3266 -1.2681
C 2.8411 -4.3159 -0.5295
C 3.4893 -5.5466 -0.8337
H 2.3285 -3.6979 -2.5274
N 0.1010 -0.1402 -1.0910
N 2.9057 -4.1345 0.7679
C -1.2218 1.8154 -0.4054
H -3.1977 4.6323 -0.5442
C -0.6824 0.9755 -1.3592
C -1.9861 2.8910 -0.8787
H -3.1611 4.7558 1.8362
H 3.6359 -6.0307 -1.7831
C -2.0552 3.2839 3.4454
F -1.3487 2.3589 4.0546
O 3.5693 -5.2109 1.2617
N -1.6794 2.3109 -3.0898
SMILES: O=C(C/N=C\c1cnon1)Nc1cnnc(/C=C\OC(F)(F)F)c1